**Geometry, calculated (isolated molecules, Å, at the energy minimum)**

CC(=O)Nc1cc(OC[C@@H]2C[C@@H](CS(C)(=O)=O)C[C@@H]2C)nnn1, C14H22N4O4S

Rotational constants (GHz): 0.756, 0.069, 0.065

45
CC(=O)Nc1cc(OC[C@@H]2C[C@@H](CS(C)(=O)=O)C[C@@H]2C)nnn1 C14H22N4O4S
C 0.223 1.094 1.908
C 3.948 2.393 -0.340
H 3.805 2.488 -1.418
N -5.442 -2.985 -0.128
S 5.466 1.499 -0.088
C -7.792 -2.497 -0.388
H 3.042 1.527 1.369
H -0.585 1.929 0.111
H -5.765 -3.916 0.085
N -2.167 -4.077 0.362
C 2.370 0.342 -0.318
O -6.058 -0.862 -0.669
C 0.209 -0.957 -0.231
H -3.813 -0.768 -0.583
C 2.773 1.690 0.325
H -8.453 -1.649 -0.525
H -8.015 -2.988 0.558
C 0.368 1.524 0.452
C 6.700 2.607 -0.699
H 1.409 3.007 -0.715
C 0.836 0.391 -0.479
C -1.978 -1.862 -0.183
H 7.644 2.078 -0.594
H -7.953 -3.215 -1.190
H 0.570 -1.707 -0.934
C -4.066 -2.856 -0.073
C 1.496 2.540 0.270
H 2.679 -0.490 0.317
O -1.214 -0.795 -0.398
N -1.401 -3.014 0.149
H 2.866 0.191 -1.276
N -3.464 -4.022 0.259
H 4.102 3.382 0.096
H 6.504 2.821 -1.746
H 6.704 3.510 -0.097
H -0.606 0.398 2.033
H 0.412 -1.320 0.777
O 5.663 1.352 1.326
O 5.465 0.337 -0.932
H 0.596 0.689 -1.502
H 1.488 3.333 1.019
H 0.027 1.960 2.539
H 1.126 0.608 2.282
C -6.368 -2.006 -0.414
C -3.355 -1.705 -0.317

CC(=O)Nc1cc(Oc2cnnc3c2CCC3)ccc1F, C15H14FN3O2

Rotational constants (GHz): 0.469, 0.223, 0.181

35
CC(=O)Nc1cc(Oc2cnnc3c2CCC3)ccc1F C15H14FN3O2
H -3.978 -2.023 1.905
C 1.736 1.110 -3.024
C 1.014 -2.689 1.744
C 0.094 -2.155 0.848
H 3.838 -1.152 0.722
H -0.137 -0.869 -0.849
N -1.243 -2.553 0.957
H -0.869 4.522 -1.176
H -0.440 1.063 0.690
C 1.896 -0.918 -0.140
C -3.661 -2.430 0.946
H 1.144 1.668 1.171
H -1.032 3.331 1.311
H 2.420 0.504 -3.602
N 1.076 2.043 -3.693
C 0.736 1.699 -0.965
C 0.554 -1.274 -0.128
H 0.509 3.957 0.727
H -1.866 3.083 -0.965
C -2.336 -1.813 0.574
C -0.284 3.234 0.528
O 2.412 -0.074 -1.098
H -1.412 -3.356 1.538
C 0.067 2.658 -1.744
F 0.556 -3.562 2.668
O -2.249 -0.745 0.002
H -4.395 -2.151 0.197
H 3.021 -2.800 2.439
N 0.212 2.839 -3.044
C 2.801 -1.448 0.769
C 1.603 0.883 -1.647
C 0.321 1.817 0.474
C -0.851 3.477 -0.879
H -3.609 -3.514 1.026
C 2.351 -2.358 1.717

CC(=O)Nc1cc(S)cc(/C=C/C2CCCC2)c1, C15H19NOS

Rotational constants (GHz): 0.676, 0.134, 0.115

37
CC(=O)Nc1cc(S)cc(/C=C/C2CCCC2)c1 C15H19NOS
C 0.322 -0.627 -0.275
H -1.134 -3.013 -2.716
H 0.261 0.001 -2.280
H 2.665 -4.041 -3.703
H 2.281 -3.004 -5.058
C -0.761 2.996 1.736
C -1.430 2.626 4.660
H -0.347 -0.331 2.272
C -0.059 1.858 -0.291
N -1.048 1.653 3.774
H -2.436 2.709 6.524
H 0.219 1.910 -1.334
H -1.040 3.893 2.261
H 0.459 -4.683 -3.426
C -0.233 -2.653 -3.212
C -1.642 2.126 6.069
S -0.425 4.521 -0.538
H 0.979 -2.868 -1.450
C -0.420 3.017 0.382
C 0.518 -3.745 -3.977
C 2.061 -2.029 -3.118
C 0.813 -2.117 -2.229
H -0.525 -1.845 -3.888
C 1.986 -3.260 -4.042
C 0.443 -0.822 -1.593
C -0.728 1.780 2.412
H -0.770 5.316 0.478
H 2.981 -1.982 -2.538
H -0.728 2.291 6.639
H -0.979 0.722 4.143
H 0.486 -1.472 0.387
H 0.095 -3.926 -4.964
H 2.001 -1.110 -3.707
H -1.892 1.067 6.112
C -0.366 0.612 1.738
O -1.569 3.797 4.365
C -0.038 0.634 0.385

CC(=O)Nc1cc(S)cc(/C=C\C2CCCC2)c1, C15H19NOS

Rotational constants (GHz): 0.461, 0.244, 0.171

37
CC(=O)Nc1cc(S)cc(/C=C\C2CCCC2)c1 C15H19NOS
N -1.528 -0.661 2.496
H 2.905 -2.750 -2.007
H 2.447 -2.244 -0.391
C -2.462 2.665 1.248
O -0.030 -1.989 1.393
H -0.780 -3.700 3.220
H -2.000 -0.558 3.376
C -0.720 -2.674 3.571
H 0.226 -2.554 4.096
H 3.792 -0.378 -0.528
H -1.608 1.965 -2.665
S -3.246 4.090 1.931
C -2.048 2.599 -0.079
H -2.192 3.445 -0.738
C 2.592 0.439 -2.130
C 1.169 0.075 -1.697
C 3.456 -0.673 -1.522
H 2.645 0.410 -3.223
C 0.113 0.814 -2.450
C 1.156 -1.442 -1.926
H -1.536 -2.478 4.263
H 1.075 0.265 -0.626
C 2.530 -1.911 -1.424
C -0.985 1.415 -1.969
H -3.102 4.867 0.853
H 2.889 1.437 -1.811
H -2.569 1.635 3.131
C -1.673 0.415 1.600
C -0.716 -1.758 2.370
H 0.283 0.888 -3.521
C -1.270 0.339 0.271
H 4.348 -0.866 -2.116
C -2.264 1.578 2.093
H 1.052 -1.631 -2.998
H -0.851 -0.576 -0.104
C -1.430 1.446 -0.566
H 0.333 -1.942 -1.418

CC(=O)Nc1cc(S[C@@H](N)COc2cnoc2)c2ncccc2c1, C16H16N4O3S

Rotational constants (GHz): 0.273, 0.121, 0.089

40
CC(=O)Nc1cc(S[C@@H](N)COc2cnoc2)c2ncccc2c1 C16H16N4O3S
H -0.902 1.720 -0.652
C -5.462 2.491 0.141
H -3.089 -3.743 -0.752
O 5.053 3.301 2.886
C -4.762 1.166 -0.037
H 4.021 1.049 -0.315
H 1.924 2.983 3.327
C -1.792 -2.021 -0.865
N 3.378 -1.526 -1.078
C 3.508 0.376 0.384
H 2.731 -2.143 -1.556
C 4.802 2.324 1.987
N -3.408 1.276 -0.239
C -1.077 -4.285 -1.242
C -2.809 -1.080 -0.572
N 3.870 3.652 3.515
H -3.819 -1.412 -0.397
H -5.716 2.892 -0.840
C -2.079 -3.404 -0.937
C 3.478 2.023 2.008
C -1.150 0.669 -0.730
H -6.380 2.325 0.695
C 2.584 -0.565 -0.360
O 2.747 1.135 1.308
H -3.031 2.207 -0.230
C 0.216 -3.778 -1.478
H 1.952 -1.084 0.357
C -0.149 -0.221 -1.029
O -5.355 0.106 -0.029
C -2.489 0.254 -0.516
C 2.943 2.894 2.993
S 1.438 0.442 -1.406
C -0.456 -1.616 -1.110
N 0.529 -2.501 -1.418
H 1.024 -4.457 -1.725
H 5.645 1.960 1.430
H 3.931 -1.063 -1.789
H -4.844 3.220 0.662
H 4.255 -0.218 0.916
H -1.259 -5.347 -1.307